Torsional energies, calculated (isolated molecules, the rest relaxed at each angle, atoms numbered as in the SMILES, hydrogens last, machine-learned potential, ±0.4 kJ/mol)

CO[C@@H]1CC[C@@H](Cl)C1=O:

C1-O2-C3-C4 angle (degrees): torsional energy (kJ/mol)
0: 26
60: 8
120: 19
180: 3
240: 9
300: 8

N=C=NCC=O:

C2-N3-C4-C5 angle (degrees): torsional energy (kJ/mol)
0: 3
60: 3
120: 0
180: 0
240: 0
300: 3

CC(=O)[C@@H]1CC=CCC1:

C1-C2-C4-C5 angle (degrees): torsional energy (kJ/mol)
0: 7
60: 5
120: 7
180: 1
240: 2
300: 1

N#CCc1ccc[nH]1:

C2-C3-C4-C5 angle (degrees): torsional energy (kJ/mol)
0: 5
60: 9
120: 2
180: 0
240: 2
300: 9

C/C(=N/O)[C@@H]1CO1:

C1-C2-C5-C6 angle (degrees): torsional energy (kJ/mol)
0: 8
60: 0
120: 8
180: 22
240: 24
300: 20